Tautomers, computed (isolated molecules, 298.15 K, ±0.4 kcal/mol)

{"tautomer_a": "OC=C1CNCCO1", "tautomer_b": "O=CC1CNCCO1", "delta_h_a_to_b_kcal_per_mol": -5.7, "delta_g_a_to_b_kcal_per_mol": -6.1, "b_at_equilibrium": ">99"}